# Calculated conformers of NNc1cc([C@@H](O)[C@@H]2CCC[C@@](Cl)(C(=O)O)[C@H]2O)ncn1 (gas phase, atoms numbered as in the SMILES, hydrogens last, ±0.004 eV)

conformer  shape                                                                                                                                                                                                                                                                              energy above the lowest (eV)
1          H22-N1-N2-C3 49°; N1-N2-C3-C4 11°; C4-C5-C6-O7 127°; C5-C6-O7-H27 82°; C5-C6-C8-C9 77°; C6 on C8 equatorial; Cl13 on C12 equatorial; C14 on C12 axial; O18 on C17 equatorial; hydrogen bond O7-H···O18 2.11 Å; hydrogen bond O16-H···O18 1.80 Å; hydrogen bond O18-H···N19 1.85 Å  0.000
2          H22-N1-N2-C3 -75°; N1-N2-C3-C4 14°; C4-C5-C6-O7 172°; C5-C6-O7-H27 8°; C5-C6-C8-C9 -64°; C6 on C8 equatorial; Cl13 on C12 equatorial; C14 on C12 axial; O18 on C17 equatorial; hydrogen bond O7-H···N19 1.97 Å                                                                     0.083
3          H22-N1-N2-C3 82°; N1-N2-C3-C4 168°; C4-C5-C6-O7 129°; C5-C6-O7-H27 38°; C5-C6-C8-C9 -161°; C6 on C8 equatorial; Cl13 on C12 equatorial; C14 on C12 axial; O18 on C17 equatorial; hydrogen bond O7-H···N19 2.14 Å; hydrogen bond O18-H···O15 2.01 Å                                 0.132
4          H22-N1-N2-C3 -30°; N1-N2-C3-C4 168°; C4-C5-C6-O7 8°; C5-C6-O7-H27 69°; C5-C6-C8-C9 -65°; C6 on C8 equatorial; Cl13 on C12 equatorial; C14 on C12 axial; O18 on C17 equatorial; hydrogen bond O18-H···O15 1.98 Å                                                                    0.146
5          H22-N1-N2-C3 80°; N1-N2-C3-C4 169°; C4-C5-C6-O7 173°; C5-C6-O7-H27 5°; C5-C6-C8-C9 -50°; hydrogen bond O7-H···N19 1.95 Å                                                                                                                                                           0.239